# Computed bond dissociation enthalpies (gas phase, 298.15 K, some bonds left out, ±0.02 eV)

## COC(=O)c1ccc2c(Cl)c[nH]c2c1

bond: radicals formed | bond dissociation enthalpy (eV)
C-O: [CH3] + [O]C(=O)c1ccc2c(Cl)c[nH]c2c1 | 3.785
C-O: C[O] + O=[C]c1ccc2c(Cl)c[nH]c2c1 | 4.348
C-C: CO[C]=O + Clc1c[nH]c2c[c]ccc12 | 4.726
C-Cl: COC(=O)c1ccc2[c]c[nH]c2c1 + [Cl] | 4.417
C-H: [CH2]OC(=O)c1ccc2c(Cl)c[nH]c2c1 + [H] | 4.297
C-H: COC(=O)c1[c]cc2c(Cl)c[nH]c2c1 + [H] | 4.952
C-H: COC(=O)c1c[c]c2c(Cl)c[nH]c2c1 + [H] | 4.960
C-H: COC(=O)c1ccc2c(Cl)[c][nH]c2c1 + [H] | 5.243
N-H: COC(=O)c1ccc2c(c1)[N]C=C2Cl + [H] | 3.896
C-H: COC(=O)c1[c]c2[nH]cc(Cl)c2cc1 + [H] | 4.982

## CC(C)(C)c1ccc(C(N)=O)nc1

C-C: [CH3] + C[C](C)c1ccc(C(N)=O)nc1 | 3.267
C-C: C[C](C)C + NC(=O)c1cc[c]cn1 | 4.333
C-C: CC(C)(C)c1cc[c]nc1 + N[C]=O | 4.353
C-N: CC(C)(C)c1ccc([C]=O)nc1 + [NH2] | 4.539
C-H: [CH2]C(C)(C)c1ccc(C(N)=O)nc1 + [H] | 4.442
C-H: CC(C)(C)c1[c]cc(C(N)=O)nc1 + [H] | 4.817
C-H: CC(C)(C)c1c[c]c(C(N)=O)nc1 + [H] | 4.993
N-H: CC(C)(C)c1ccc(C([NH])=O)nc1 + [H] | 5.029
C-H: CC(C)(C)c1[c]nc(C(N)=O)cc1 + [H] | 4.608

## CC(C=[N+]=[N-])CC=O

C-C: [CH3] + [N-]=[N+]=C[CH]CC=O | 2.803
C-C: C[CH]CC=O + [CH]=[N+]=[N-] | 3.683
C-C: C[CH]C=[N+]=[N-] + [CH2]C=O | 2.434
C-C: [CH2]C(C)C=[N+]=[N-] + [CH]=O | 3.667
C-H: [CH2]C(C=[N+]=[N-])CC=O + [H] | 4.461
C-H: C[C](C=[N+]=[N-])CC=O + [H] | 3.168
C-H: CC([C]=[N+]=[N-])CC=O + [H] | 4.168
C-H: CC([CH]C=O)C=[N+]=[N-] + [H] | 3.946
C-H: CC(C=[N+]=[N-])C[C]=O + [H] | 3.883

## c1cc2ncoc2nn1

C-H: [c]1cc2ncoc2nn1 + [H] | 4.766
C-H: [c]1cnnc2ocnc12 + [H] | 4.925
C-H: [c]1nc2ccnnc2o1 + [H] | 5.135

## CN(c1ccnc(Br)c1[N+](=O)[O-])C1CC2CCNCC2C1

C-N: [CH3] + O=[N+]([O-])c1c([N]C2CC3CCNCC3C2)ccnc1Br | 3.194
C-N: C[N]C1CC2CCNCC2C1 + O=[N+]([O-])c1[c]ccnc1Br | 4.278
C-Br: CN(c1ccn[c]c1[N+](=O)[O-])C1CC2CCNCC2C1 + [Br] | 3.297
C-N: C[N]c1ccnc(Br)c1[N+](=O)[O-] + [CH]1CC2CCNCC2C1 | 3.187
C-H: [CH2]N(c1ccnc(Br)c1[N+](=O)[O-])C1CC2CCNCC2C1 + [H] | 4.021
C-H: CN(c1[c]cnc(Br)c1[N+](=O)[O-])C1CC2CCNCC2C1 + [H] | 4.942
C-H: CN(c1c[c]nc(Br)c1[N+](=O)[O-])C1CC2CCNCC2C1 + [H] | 4.765
C-H: CN([C]1CC2CCNCC2C1)c1ccnc(Br)c1[N+](=O)[O-] + [H] | 3.860
C-H: CN(c1ccnc(Br)c1[N+](=O)[O-])C1[CH]C2CCNCC2C1 + [H] | 4.295
C-H: CN(c1ccnc(Br)c1[N+](=O)[O-])C1C[C]2CCNCC2C1 + [H] | 4.148
C-H: CN(c1ccnc(Br)c1[N+](=O)[O-])C1CC2[CH]CNCC2C1 + [H] | 4.415
C-H: CN(c1ccnc(Br)c1[N+](=O)[O-])C1CC2C[CH]NCC2C1 + [H] | 4.072
N-H: CN(c1ccnc(Br)c1[N+](=O)[O-])C1CC2CC[N]CC2C1 + [H] | 4.196
C-H: CN(c1ccnc(Br)c1[N+](=O)[O-])C1CC2[CH]NCCC2C1 + [H] | 4.118
C-H: CN(c1ccnc(Br)c1[N+](=O)[O-])C1C[C]2CNCCC2C1 + [H] | 4.202
C-H: CN(c1ccnc(Br)c1[N+](=O)[O-])C1[CH]C2CNCCC2C1 + [H] | 4.285

## O=C(O)C1CCCCC1=O

C-O: O=[C]C1CCCCC1=O + [OH] | 4.737
C-C: O=[C]O + O=C1[CH]CCCC1 | 3.585
O-H: [O]C(=O)C1CCCCC1=O + [H] | 4.801
C-H: O=C(O)[C]1CCCCC1=O + [H] | 3.730
C-H: O=C(O)C1[CH]CCCC1=O + [H] | 4.309
C-H: O=C(O)C1C[CH]CCC1=O + [H] | 4.321
C-H: O=C(O)C1CC[CH]CC1=O + [H] | 4.302
C-H: O=C(O)C1CCC[CH]C1=O + [H] | 3.918